**Bond dissociation enthalpies of FC(F)(F)c1ccc(N2CCCO2)cc1, computed (isolated molecules, 298.15 K, from a machine-learned potential, ±0.6 kcal/mol)**

bond: radicals formed; bond dissociation enthalpy (kcal/mol)
- C-F: [F] + F[C](F)c1ccc(N2CCCO2)cc1; 119.7
- C-H: FC(F)(F)c1c[c]c(N2CCCO2)cc1 + [H]; 114.5
- C-H: FC(F)(F)c1[c]cc(N2CCCO2)cc1 + [H]; 113.8
- C-C: F[C](F)F + [c]1ccc(N2CCCO2)cc1; 112.1
- C-H: FC(F)(F)c1ccc(N2C[CH]CO2)cc1 + [H]; 99.4
- C-H: FC(F)(F)c1ccc(N2CC[CH]O2)cc1 + [H]; 94.8
- C-H: FC(F)(F)c1ccc(N2[CH]CCO2)cc1 + [H]; 92.5
- C-N: FC(F)(F)c1cc[c]cc1 + C1C[N]OC1; 80.8